Bond lengths and angles (computed, isolated molecules, atoms numbered as in the SMILES, hydrogens last)

C=C[C@@H](S/C=C\[SiH3])P(C)C:

| bond | length (Å) |
| --- | --- |
| C1=C2 | 1.334 |
| C2-C3 | 1.490 |
| C3-S4 | 1.823 |
| S4-C5 | 1.750 |
| C5=C6 | 1.342 |
| C6-Si7 | 1.860 |
| C3-P8 | 1.866 |
| P8-C9 | 1.835 |
| P8-C10 | 1.836 |

| angle | value (degrees) |
| --- | --- |
| C1-C2-C3 | 123.7 |
| C2-C3-S4 | 110.7 |
| C2-C3-P8 | 111.0 |
| S4-C3-P8 | 106.5 |
| C3-S4-C5 | 100.3 |
| S4-C5-C6 | 122.4 |
| C5-C6-Si7 | 124.2 |
| C3-P8-C9 | 99.0 |
| C3-P8-C10 | 97.8 |
| C9-P8-C10 | 99.0 |

C[C@@H](C[C@@H]1N[C@@H](C=O)C[C@@H]2[C@H]1SC[C@@H]2C(C)(C)C)n1cncn1:

| bond | length (Å) |
| --- | --- |
| C1-C2 | 1.516 |
| C2-C3 | 1.526 |
| C3-C4 | 1.528 |
| C4-N5 | 1.463 |
| N5-C6 | 1.461 |
| C6-C7 | 1.512 |
| C7=O8 | 1.206 |
| C6-C9 | 1.520 |
| C9-C10 | 1.530 |
| C10-C11 | 1.535 |
| C11-S12 | 1.828 |
| S12-C13 | 1.821 |
| C13-C14 | 1.533 |
| C14-C15 | 1.549 |
| C15-C16 | 1.532 |
| C15-C17 | 1.529 |
| C15-C18 | 1.531 |
| C2-N19 | 1.459 |
| N19:C20 | 1.342 |
| C20:N21 | 1.322 |
| N21:C22 | 1.356 |
| C22:N23 | 1.323 |
| C11-C4 | 1.533 |
| N23:N19 | 1.353 |
| C14-C10 | 1.540 |

| angle | value (degrees) |
| --- | --- |
| C1-C2-C3 | 113.0 |
| C1-C2-N19 | 111.0 |
| C3-C2-N19 | 108.6 |
| C2-C3-C4 | 113.6 |
| C3-C4-N5 | 111.0 |
| C3-C4-C11 | 109.8 |
| N5-C4-C11 | 112.9 |
| C4-N5-C6 | 111.6 |
| N5-C6-C7 | 107.9 |
| N5-C6-C9 | 113.7 |
| C7-C6-C9 | 112.5 |
| C6-C7-O8 | 124.1 |
| C6-C9-C10 | 111.6 |
| C9-C10-C11 | 111.9 |

C[C@@H](C[C@@H]1N[C@@H](C=O)C[C@H]2[C@@H]1SC[C@H]2C(C)(C)C)n1cncn1:

| bond | length (Å) |
| --- | --- |
| C1-C2 | 1.519 |
| C2-C3 | 1.525 |
| C3-C4 | 1.523 |
| C4-N5 | 1.459 |
| N5-C6 | 1.458 |
| C6-C7 | 1.517 |
| C7=O8 | 1.207 |
| C6-C9 | 1.525 |
| C9-C10 | 1.529 |
| C10-C11 | 1.532 |
| C11-S12 | 1.833 |
| S12-C13 | 1.825 |
| C13-C14 | 1.533 |
| C14-C15 | 1.548 |
| C15-C16 | 1.529 |
| C15-C17 | 1.532 |
| C15-C18 | 1.531 |
| C2-N19 | 1.461 |
| N19:C20 | 1.343 |
| C20:N21 | 1.322 |
| N21:C22 | 1.356 |
| C22:N23 | 1.323 |
| C11-C4 | 1.529 |
| N23:N19 | 1.354 |
| C14-C10 | 1.538 |

| angle | value (degrees) |
| --- | --- |
| C1-C2-C3 | 111.5 |
| C1-C2-N19 | 110.5 |
| C3-C2-N19 | 110.5 |
| C2-C3-C4 | 114.9 |
| C3-C4-N5 | 108.3 |
| C3-C4-C11 | 113.3 |
| N5-C4-C11 | 114.0 |
| C4-N5-C6 | 111.6 |
| N5-C6-C7 | 108.2 |
| N5-C6-C9 | 114.8 |
| C7-C6-C9 | 112.6 |
| C6-C7-O8 | 124.2 |
| C6-C9-C10 | 112.1 |
| C9-C10-C11 | 111.8 |

O=C[C@@H](O)[C@@]1(Sc2ncsc2Cc2ccoc2)CO1:

| bond | length (Å) |
| --- | --- |
| O1=C2 | 1.210 |
| C2-C3 | 1.517 |
| C3-O4 | 1.394 |
| C3-C5 | 1.528 |
| C5-S6 | 1.801 |
| S6-C7 | 1.761 |
| C7:N8 | 1.379 |
| N8:C9 | 1.300 |
| C9:S10 | 1.718 |
| S10:C11 | 1.716 |
| C11-C12 | 1.496 |
| C12-C13 | 1.499 |
| C13:C14 | 1.436 |
| C14:C15 | 1.354 |
| C15:O16 | 1.357 |
| O16:C17 | 1.361 |
| C5-C18 | 1.464 |
| C18-O19 | 1.439 |
| O19-C5 | 1.413 |
| C11:C7 | 1.372 |
| C17:C13 | 1.356 |

| angle | value (degrees) |
| --- | --- |
| O1-C2-C3 | 120.0 |
| C2-C3-O4 | 109.7 |
| C2-C3-C5 | 110.7 |
| O4-C3-C5 | 111.2 |
| C3-C5-S6 | 117.2 |
| C3-C5-C18 | 119.0 |
| C3-C5-O19 | 115.4 |
| S6-C5-C18 | 116.4 |
| S6-C5-O19 | 116.4 |
| C18-C5-O19 | 60.0 |
| C5-S6-C7 | 101.9 |
| S6-C7-N8 | 120.6 |
| S6-C7-C11 | 123.3 |
| N8-C7-C11 | 116.0 |

CS(=O)(=O)[C@@H]1CCc2c1sc(OCc1nnn[nH]1)c2[N+](=O)[O-]:

| bond | length (Å) |
| --- | --- |
| C1-S2 | 1.767 |
| S2=O3 | 1.435 |
| S2=O4 | 1.433 |
| S2-C5 | 1.797 |
| C5-C6 | 1.549 |
| C6-C7 | 1.550 |
| C7-C8 | 1.498 |
| C8:C9 | 1.357 |
| C9:S10 | 1.718 |
| S10:C11 | 1.735 |
| C11-O12 | 1.342 |
| O12-C13 | 1.433 |
| C13-C14 | 1.489 |
| C14:N15 | 1.311 |
| N15:N16 | 1.362 |
| N16:N17 | 1.290 |
| N17:N18 | 1.343 |
| C11:C19 | 1.378 |
| C19-N20 | 1.440 |
| N20=O21 | 1.231 |
| N20-O22 | 1.220 |
| C9-C5 | 1.490 |
| N18:C14 | 1.338 |
| C19:C8 | 1.421 |

| angle | value (degrees) |
| --- | --- |
| C1-S2-O3 | 108.2 |
| C1-S2-O4 | 108.3 |
| C1-S2-C5 | 104.8 |
| O3-S2-O4 | 120.5 |
| O3-S2-C5 | 106.2 |
| O4-S2-C5 | 107.7 |
| S2-C5-C6 | 114.6 |
| S2-C5-C9 | 111.7 |
| C6-C5-C9 | 102.3 |
| C5-C6-C7 | 107.6 |
| C6-C7-C8 | 102.7 |
| C7-C8-C9 | 111.9 |
| C7-C8-C19 | 136.1 |
| C9-C8-C19 | 111.6 |

CN(c1cnn[nH]1)[C@@H]1CCC[C@@H]2SCN[C@@H]21:

| bond | length (Å) |
| --- | --- |
| C1-N2 | 1.458 |
| N2-C3 | 1.395 |
| C3:C4 | 1.378 |
| C4:N5 | 1.363 |
| N5:N6 | 1.300 |
| N6:N7 | 1.346 |
| N2-C8 | 1.474 |
| C8-C9 | 1.526 |
| C9-C10 | 1.527 |
| C10-C11 | 1.526 |
| C11-C12 | 1.530 |
| C12-S13 | 1.819 |
| S13-C14 | 1.856 |
| C14-N15 | 1.449 |
| N15-C16 | 1.468 |
| N7:C3 | 1.349 |
| C16-C8 | 1.530 |
| C16-C12 | 1.541 |

| angle | value (degrees) |
| --- | --- |
| C1-N2-C3 | 111.4 |
| C1-N2-C8 | 112.2 |
| C3-N2-C8 | 117.4 |
| N2-C3-C4 | 133.0 |
| N2-C3-N7 | 123.2 |
| C4-C3-N7 | 103.7 |
| C3-C4-N5 | 108.5 |
| C4-N5-N6 | 109.1 |
| N5-N6-N7 | 107.2 |
| N6-N7-C3 | 111.5 |
| N2-C8-C9 | 115.4 |
| N2-C8-C16 | 113.9 |
| C9-C8-C16 | 112.3 |
| C8-C9-C10 | 109.3 |